**Calculated bonds broken and formed (isolated molecules, 298.15 K, bond dissociation enthalpies in kJ/mol, from a machine-learned potential, ±2 kJ/mol)**

O=CC=COc1ccccc1 + N (ammonia) → NC(=O)C=COc1ccccc1 + [H][H] (hydrogen); broken C-H in O=CC=COc1ccccc1 375.0, N-H in N (ammonia) 448.6; formed C-N in NC(=O)C=COc1ccccc1 406.3, H-H in [H][H] (hydrogen) 435.4; ΔH 823.6 - 841.7 = -18.1 kJ/mol

O=CC=Cc1ccc([N+](=O)[O-])cc1 + N (ammonia) → NC(=O)C=Cc1ccc([N+](=O)[O-])cc1 + [H][H] (hydrogen); broken C-H in O=CC=Cc1ccc([N+](=O)[O-])cc1 350.2, N-H in N (ammonia) 448.6; formed C-N in NC(=O)C=Cc1ccc([N+](=O)[O-])cc1 383.2, H-H in [H][H] (hydrogen) 435.4; ΔH 798.8 - 818.6 = -19.8 kJ/mol

O=CC=Cc1ccncc1 + ClCl (chlorine) → O=CCl + ClC=Cc1ccncc1; broken C-C in O=CC=Cc1ccncc1 407.4, Cl-Cl in ClCl (chlorine) 242.0; formed C-Cl in O=CCl 347.1, C-Cl in ClC=Cc1ccncc1 394.8; ΔH 649.4 - 741.9 = -92.5 kJ/mol